**Calculated enthalpies of isomers of C13H23N5OS (gas phase, 298.15 K, ±1.3 kJ/mol)**

isomer,enthalpy above the lowest of these (kJ/mol)
C[C@@H]1CC[C@@H]2[C@H](C[C@H](Cn3cnnn3)NO)CC[C@H]2S1,13.6
C[C@@H]1CC[C@H]2[C@@H](C[C@H](Cn3cnnn3)NO)CC[C@@H]2S1,6.8
C[C@@H]1CC[C@H]2[C@@H](C[C@H](Cn3cnnn3)NO)CC[C@H]2S1,2.0
C[C@@H]1CC[C@H]2[C@@H](C[C@@H](Cn3cnnn3)NO)CC[C@H]2S1,0.0